## Electron affinities of radicals (computed, gas phase, 298.15 K, ±2 kJ/mol)

| radical | anion | electron affinity (kJ/mol) |
| --- | --- | --- |
| [CH2]C(=O)Oc1ncccc1F | [CH2-]C(=O)Oc1ncccc1F | 214.3 |